## Calculated conformers of CO[C@@]12CCCO[C@@H]1CC[C@H]2/C=C/C1CC1 (gas phase, atoms numbered as in the SMILES, hydrogens last, ±0.1 kcal/mol)

{"conformer": "1", "shape": "C1-O2-C3-C4 48°; C10-C11-C12-C13 -5°; C12-C13-C14-C15 -144°; O2 on C3 equatorial; C11 on C3 axial; C9 on C8 equatorial", "delta_e_kcal_per_mol": 0.00}
{"conformer": "2", "shape": "C1-O2-C3-C4 -51°; C10-C11-C12-C13 -122°; C12-C13-C14-C15 42°; O2 on C3 equatorial; C11 on C3 axial; C9 on C8 equatorial", "delta_e_kcal_per_mol": 0.35}
{"conformer": "3", "shape": "C1-O2-C3-C4 47°; C10-C11-C12-C13 -5°; C12-C13-C14-C15 52°; O2 on C3 equatorial; C11 on C3 axial; C9 on C8 equatorial", "delta_e_kcal_per_mol": 1.74}
{"conformer": "4", "shape": "C1-O2-C3-C4 -50°; C10-C11-C12-C13 -5°; C12-C13-C14-C15 97°; O2 on C3 equatorial; C11 on C3 axial; C9 on C8 equatorial", "delta_e_kcal_per_mol": 2.05}
{"conformer": "5", "shape": "C1-O2-C3-C4 40°; C10-C11-C12-C13 -126°; C12-C13-C14-C15 -44°", "delta_e_kcal_per_mol": 3.89}